Heats of reaction (calculated, gas phase, 298.15 K, from a machine-learned potential, ±0.6 kcal/mol):

reaction: type | heat of reaction (kcal/mol)
COCCC(CO)C(=O)O + chlorine, ClCl = O=C(O)C(CO)CCOCCl + hydrogen chloride, Cl: chlorination of a saturated carbon | -32.2
COCCC(CO)C(=O)O + methanol, CO = COCCC(CO)C(=O)OC + water, O: esterification with methanol | -6.1
COCCC(CO)C(=O)O = C=C(CCOC)C(=O)O + water, O: loss of water | 7.6
COCCC(CO)C(=O)O + methylamine, CN = CNC(=O)C(CO)CCOC + water, O: condensation of the acid with methylamine | -10.4
COCCC(CO)C(=O)O + chlorine, ClCl = COCCC(Cl)(CO)C(=O)O + hydrogen chloride, Cl: chlorination of a saturated carbon | -29.2
COCCC(CO)C(=O)O = COCCC(C=O)C(=O)O + hydrogen, [H][H]: loss of hydrogen from the alcohol | 18.1
COCCC(CO)C(=O)O + methane, C = methanol, CO + COCCC(C)C(=O)O: exchange of groups with methane | 6.1
COCCC(CO)C(=O)O = COCCCCO + carbon dioxide, O=C=O: loss of carbon dioxide | -6.4
C=Cc1nnn[nH]1 + bromine, BrBr = BrCC(Br)c1nnn[nH]1: addition of bromine to the C=C bond | -24.0
C=Cc1nnn[nH]1 + hydrogen, [H][H] = CCc1nnn[nH]1: hydrogenation of the C=C bond | -29.7
C=Cc1nnn[nH]1 + hydrogen bromide, Br = CC(Br)c1nnn[nH]1: addition of hydrogen bromide to the C=C bond | -16.2
C=Cc1nnn[nH]1 + water, O = OCCc1nnn[nH]1: addition of water to the C=C bond | -11.1
C=Cc1nnn[nH]1 + hydrogen chloride, Cl = ClCCc1nnn[nH]1: addition of hydrogen chloride to the C=C bond | -14.7
C=Cc1nnn[nH]1 + 1,3-butadiene, C=CC=C = C1=CCC(c2nnn[nH]2)CC1: Diels-Alder reaction with 1,3-butadiene | -40.5
C=Cc1nnn[nH]1 + hydrogen chloride, Cl = CC(Cl)c1nnn[nH]1: addition of hydrogen chloride to the C=C bond | -14.4
C=Cc1nnn[nH]1 + methane, C = ethylene, C=C + Cc1nnn[nH]1: exchange of groups with methane | 4.9
COc1cc(CO)nc(O)n1 + chlorine, ClCl = COc1cc(C(O)Cl)nc(O)n1 + hydrogen chloride, Cl: chlorination of a saturated carbon | -32.7
COc1cc(CO)nc(O)n1 + methane, C = methanol, CO + COc1cc(C)nc(O)n1: exchange of groups with methane | 4.9
COc1cc(CO)nc(O)n1 + nitric acid, O[N+](=O)[O-] = COc1nc(O)nc(CO)c1[N+](=O)[O-] + water, O: nitration of the aromatic ring with nitric acid | -21.6
COc1cc(CO)nc(O)n1 + chlorine, ClCl = COc1nc(O)nc(CO)c1Cl + hydrogen chloride, Cl: chlorination of the aromatic ring | -26.2
COc1cc(CO)nc(O)n1 + chlorine, ClCl = OCc1cc(OCCl)nc(O)n1 + hydrogen chloride, Cl: chlorination of a saturated carbon | -28.3
COc1cc(CO)nc(O)n1 = COc1cc(C=O)nc(O)n1 + hydrogen, [H][H]: loss of hydrogen from the alcohol | 18.9